## Proton affinities (calculated, gas phase, 298.15 K, machine-learned potential, ±2 kJ/mol)

### C=Cc1cccc(NCO)c1

{"ion_formed": "C=Cc1cccc([NH2+]CO)c1", "atom": "N", "proton_affinity_kj_per_mol": 902.6}

### C=Cc1cccc(NCS)c1

{"ion_formed": "C=Cc1cccc([NH2+]CS)c1", "atom": "N", "proton_affinity_kj_per_mol": 901.6}